Computed conformers (isolated molecules, atoms numbered as in the SMILES, hydrogens last, ±0.4 kJ/mol):

COc1c(O)nc2c(C(C)C)nc(F)nc2c1N(C)C:

conformer	shape	relative energy (kJ/mol)
1	C1-O2-C3-C4 116°; C3-C4-O5-H24 3°; C7-C8-C9-C10 85°; C16-C17-N18-C19 123°	0.00
2	C1-O2-C3-C4 -67°; C3-C4-O5-H24 -177°; C7-C8-C9-C10 -145°; C16-C17-N18-C19 150°	1.23
3	C1-O2-C3-C4 -82°; C3-C4-O5-H24 179°; C7-C8-C9-C10 -128°; C16-C17-N18-C19 26°	1.87
4	C1-O2-C3-C4 108°; C3-C4-O5-H24 4°; C7-C8-C9-C10 65°; C16-C17-N18-C19 139°	6.33
5	C1-O2-C3-C4 157°; C3-C4-O5-H24 179°; C7-C8-C9-C10 152°; C16-C17-N18-C19 -64°	7.20

C=CO[C@@H](/C=C/C)B(O)O:

conformer	shape	relative energy (kJ/mol)
1	C1-C2-O3-C4 -6°; C2-O3-C4-C5 80°; O3-C4-C5-C6 7°; O3-C4-B8-O9 179°; C4-B8-O9-H20 -180°	0.00
2	C1-C2-O3-C4 -1°; C2-O3-C4-C5 75°; O3-C4-C5-C6 -137°; O3-C4-B8-O9 176°; C4-B8-O9-H20 -179°	2.33
3	C1-C2-O3-C4 -1°; C2-O3-C4-C5 74°; O3-C4-C5-C6 -140°; O3-C4-B8-O9 -168°; C4-B8-O9-H20 7°	5.86